Calculated positions (Å), relaxed molecules. Atoms in no particular order

C1: at (-1.38, -0.94, -0.66)
C2: at (1.01, 1.82, 0.39)
H3: at (-1.50, 0.09, -0.33)
H4: at (1.92, 3.65, 0.93)
H5: at (1.07, -1.38, 0.58)
H6: at (-2.15, -1.13, -1.41)
H7: at (-1.90, -3.24, 2.23)
H8: at (0.36, 3.35, 1.69)
C9: at (0.01, -1.12, -1.28)
H10: at (2.10, -0.96, -0.78)
C11: at (-1.75, -2.59, 1.41)
H12: at (0.44, 3.81, -0.01)
H13: at (0.08, -0.48, -2.17)
C14: at (0.93, 3.23, 0.77)
C15: at (-1.60, -1.84, 0.48)
C16: at (1.09, 0.66, 0.08)
C17: at (1.14, -0.75, -0.31)
H18: at (0.14, -2.15, -1.60)

SMILES: C#CCCCC#CC

H1: at (0.25, -1.79, 0.75)
C2: at (1.04, -0.28, 1.95)
H3: at (-0.83, -1.67, -1.46)
O4: at (0.71, 0.75, 2.45)
H5: at (1.48, 1.25, -1.05)
H6: at (1.67, -1.02, 0.10)
C7: at (-0.35, -0.70, -1.62)
C8: at (-1.54, 0.28, 0.33)
H9: at (-0.98, -0.13, -2.31)
H10: at (-1.46, 0.85, 1.25)
H11: at (0.62, 1.99, 0.31)
C12: at (0.50, 1.40, -0.60)
H13: at (-2.03, -0.67, 0.54)
H14: at (-2.18, 0.84, -0.36)
H15: at (-0.10, 1.97, -1.30)
Cl16: at (2.07, -1.43, 2.86)
H17: at (0.61, -0.88, -2.11)
C18: at (-0.17, 0.06, -0.31)
C19: at (0.71, -0.82, 0.58)

SMILES: CC(C)(C)CC(=O)Cl

H1: at (-3.99, -2.86, -2.00)
H2: at (0.83, 0.38, -1.90)
H3: at (1.97, 3.90, 0.94)
C4: at (0.01, 0.24, -1.20)
C5: at (-0.89, 1.31, 0.89)
H6: at (1.87, 2.19, -0.85)
C7: at (1.16, 3.18, 0.93)
H8: at (-2.85, -3.91, -0.99)
C9: at (-2.17, -1.96, -1.43)
H10: at (-2.39, -1.03, -1.93)
C11: at (-0.84, 2.26, 1.90)
C12: at (0.08, 1.28, -0.11)
H13: at (-1.69, 0.58, 0.88)
O14: at (2.90, -0.29, -1.06)
C15: at (0.06, -1.15, -0.62)
C16: at (2.63, -0.95, -0.09)
O17: at (1.19, -2.36, 1.10)
C18: at (1.23, -1.54, 0.20)
C19: at (-0.91, -2.08, -0.71)
H20: at (-0.74, -3.03, -0.21)
C21: at (-3.05, -2.96, -1.48)
H22: at (-1.60, 2.27, 2.67)
H23: at (-0.92, 0.35, -1.76)
H24: at (3.05, -1.89, 1.44)
H25: at (0.24, 3.94, 2.71)
O26: at (3.52, -1.31, 0.83)
C27: at (1.11, 2.22, -0.08)
C28: at (0.19, 3.20, 1.92)

SMILES: C=C/C=C(\Cc1ccccc1)C(=O)C(=O)O

H1: at (-1.86, -1.85, -2.71)
H2: at (-0.86, -0.60, -3.46)
H3: at (-0.20, 2.83, 0.83)
C4: at (0.84, -0.55, 0.82)
H5: at (-0.49, -1.72, 2.22)
C6: at (0.10, 1.93, 0.30)
C7: at (-0.84, -1.49, -2.83)
C8: at (-0.25, -1.17, -1.53)
O9: at (-0.93, 0.94, 3.18)
C10: at (0.72, 0.95, 1.26)
H11: at (1.65, 1.34, 1.67)
N12: at (0.00, -0.87, 1.99)
C13: at (0.24, -0.90, -0.47)
H14: at (1.84, -0.95, 0.90)
C15: at (-0.24, 0.43, 2.35)
H16: at (-0.76, 1.51, -0.21)
H17: at (-0.26, -2.26, -3.33)
Cl18: at (1.27, 2.42, -0.95)

SMILES: CC#C[C@@H]1NC(=O)[C@@H]1CCl